# Calculated tautomeric equilibria (isolated molecules, 298.15 K, from a machine-learned potential, ±0.5 kcal/mol)

| tautomer A | tautomer B | ΔH (A to B) (kcal/mol) | ΔG (A to B) (kcal/mol) | B at equilibrium (%) |
| --- | --- | --- | --- | --- |
| N#Cc1ccncc1C(N)=O | N#Cc1ccncc1C(=N)O | 12.1 | 12.5 | <1 |
| N#Cc1cnccc1C(N)=O | N#Cc1cnccc1C(=N)O | 12.4 | 12.7 | <1 |
| N#Cc1cnccc1N | N#Cc1c[nH]ccc1=N | 16.4 | 16.4 | <1 |
| N#Cc1cnccc1O | N#Cc1c[nH]ccc1=O | 4.7 | 4.5 | <1 |
| N#Cc1cnccc1O | N#CC1C=NC=CC1=O | 27.6 | 26.8 | <1 |
| NC(=O)c1ccncc1Br | N=C(O)c1ccncc1Br | 11.5 | 11.8 | <1 |
| NC(=O)c1ccncc1C1CC1 | N=C(O)c1ccncc1C1CC1 | 11.4 | 11.5 | <1 |
| NC(=O)c1ccncc1Cl | N=C(O)c1ccncc1Cl | 12.2 | 12.6 | <1 |
| NC(=O)c1ccncc1N | N=C(O)C1C=CN=CC1=N | 44.9 | 44.6 | <1 |
| NC(=O)c1ccncc1N | N=C(O)c1ccncc1N | 14.0 | 14.2 | <1 |
| NC(=O)c1ccncc1N | N=C1C=NC=CC1C(N)=O | 30.9 | 30.6 | <1 |